Enthalpies of homolysis (calculated, isolated molecules, 298.15 K, some bonds left out, from a machine-learned potential, ±2 kJ/mol):

N#CCC(O)CC(=O)OO

bond: radicals formed, enthalpy of homolysis (kJ/mol)
- C-C: [C]#N + [CH2]C(O)CC(=O)OO, 507.9
- O-H: N#CCC([O])CC(=O)OO + [H] (hydrogen atom), 460.3
- C-O: N#CC[CH]CC(=O)OO + [OH] (hydroxyl radical), 410.7
- O-H: N#CCC(O)CC(=O)O[O] + [H] (hydrogen atom), 408.8
- C-H: N#CCC(O)[CH]C(=O)OO + [H] (hydrogen atom), 406.8
- C-H: N#CC[C](O)CC(=O)OO + [H] (hydrogen atom), 396.9
- C-H: N#C[CH]C(O)CC(=O)OO + [H] (hydrogen atom), 396.6
- C-C: N#CC[CH]O + [CH2]C(=O)OO, 356.9
- C-O: N#CCC(O)C[C]=O + [O]O, 347.0
- C-C: [CH2]C#N + O=C(C[CH]O)OO, 333.9
- O-O: N#CCC(O)CC([O])=O + [OH] (hydroxyl radical), 197.6

COc1cncs1

- C-H: COc1[c]ncs1 + [H] (hydrogen atom), 479.4
- C-H: COc1cn[c]s1 + [H] (hydrogen atom), 461.9
- C-O: C[O] (methoxy radical) + [c]1cncs1, 428.5
- C-H: [CH2]Oc1cncs1 + [H] (hydrogen atom), 413.0
- C-O: [CH3] (methyl radical) + [O]c1cncs1, 216.7

C=CC=C(C(=O)OC)C(C)C

- C-C: [CH]=C (vinyl radical) + [CH]=C(C(=O)OC)C(C)C, 480.3
- C-H: [CH]=CC=C(C(=O)OC)C(C)C + [H] (hydrogen atom), 468.3
- C-C: C=CC=[C]C(C)C + CO[C]=O, 426.2
- C-H: [CH2]C(C)C(=CC=C)C(=O)OC + [H] (hydrogen atom), 425.9
- C-H: C=C[C]=C(C(=O)OC)C(C)C + [H] (hydrogen atom), 424.6
- C-C: C=CC=[C]C(=O)OC + C[CH]C (isopropyl radical), 414.4
- C-H: [CH2]OC(=O)C(=CC=C)C(C)C + [H] (hydrogen atom), 413.9
- C-O: C=CC=C([C]=O)C(C)C + C[O] (methoxy radical), 408.0
- C-H: C=[C]C=C(C(=O)OC)C(C)C + [H] (hydrogen atom), 406.9
- C-O: C=CC=C(C([O])=O)C(C)C + [CH3] (methyl radical), 360.6
- C-H: C=CC=C([C](C)C)C(=O)OC + [H] (hydrogen atom), 341.6
- C-C: C=CC=C([CH]C)C(=O)OC + [CH3] (methyl radical), 295.9

O=C(O)c1ccc2ccoc2c1

- C-H: O=C(O)c1ccc2[c]coc2c1 + [H] (hydrogen atom), 503.9
- C-H: O=C(O)c1ccc2c[c]oc2c1 + [H] (hydrogen atom), 500.3
- C-H: O=C(O)c1[c]c2occc2cc1 + [H] (hydrogen atom), 486.3
- C-H: O=C(O)c1[c]cc2ccoc2c1 + [H] (hydrogen atom), 478.7
- C-H: O=C(O)c1c[c]c2ccoc2c1 + [H] (hydrogen atom), 476.2
- O-H: [O]C(=O)c1ccc2ccoc2c1 + [H] (hydrogen atom), 457.8
- C-O: O=[C]c1ccc2ccoc2c1 + [OH] (hydroxyl radical), 457.7
- C-C: O=[C]O + [c]1ccc2ccoc2c1, 450.3

CC(C)N1CCCO1

- C-H: [CH2]C(C)N1CCCO1 + [H] (hydrogen atom), 430.4
- C-H: CC(C)N1C[CH]CO1 + [H] (hydrogen atom), 415.7
- C-H: C[C](C)N1CCCO1 + [H] (hydrogen atom), 396.2
- C-H: CC(C)N1[CH]CCO1 + [H] (hydrogen atom), 396.0
- C-H: CC(C)N1CC[CH]O1 + [H] (hydrogen atom), 394.2
- C-C: [CH3] (methyl radical) + C[CH]N1CCCO1, 357.9
- C-N: C[CH]C (isopropyl radical) + C1C[N]OC1, 275.7

CN(C)C(O)CC(F)(F)F

- C-F: CN(C)C(O)C[C](F)F + [F] (fluorine atom), 531.7
- O-H: CN(C)C([O])CC(F)(F)F + [H] (hydrogen atom), 448.8
- C-H: CN(C)C(O)[CH]C(F)(F)F + [H] (hydrogen atom), 434.5
- C-C: [CH2]C(O)N(C)C + F[C](F)F, 420.4
- C-H: [CH2]N(C)C(O)CC(F)(F)F + [H] (hydrogen atom), 394.5
- C-H: CN(C)[C](O)CC(F)(F)F + [H] (hydrogen atom), 390.6
- C-O: CN(C)[CH]CC(F)(F)F + [OH] (hydroxyl radical), 380.3
- C-C: CN(C)[CH]O + [CH2]C(F)(F)F, 363.6
- C-N: [CH3] (methyl radical) + C[N]C(O)CC(F)(F)F, 337.6
- C-N: C[N]C + O[CH]CC(F)(F)F, 333.4

CS(=O)(=O)C1CC(CO)CCC1=O

- O-H: CS(=O)(=O)C1CC(C[O])CCC1=O + [H] (hydrogen atom), 438.7
- C-H: [CH2]S(=O)(=O)C1CC(CO)CCC1=O + [H] (hydrogen atom), 437.5
- C-H: CS(=O)(=O)C1CC(CO)[CH]CC1=O + [H] (hydrogen atom), 415.5
- C-H: CS(=O)(=O)C1[CH]C(CO)CCC1=O + [H] (hydrogen atom), 409.0
- C-H: CS(=O)(=O)C1C[C](CO)CCC1=O + [H] (hydrogen atom), 404.7
- C-H: CS(=O)(=O)C1CC([CH]O)CCC1=O + [H] (hydrogen atom), 400.2
- C-O: [CH2]C1CCC(=O)C(S(C)(=O)=O)C1 + [OH] (hydroxyl radical), 396.2
- C-H: CS(=O)(=O)[C]1CC(CO)CCC1=O + [H] (hydrogen atom), 394.8
- C-H: CS(=O)(=O)C1CC(CO)C[CH]C1=O + [H] (hydrogen atom), 384.1
- C-C: CS(=O)(=O)C1C[CH]CCC1=O + [CH2]O, 363.1
- C-S: [CH3] (methyl radical) + O=C1CCC(CO)CC1[S](=O)=O, 307.1
- C-S: C[S](=O)=O + O=C1[CH]CC(CO)CC1, 264.7

CC#CC1CCC(C#N)CC1

- C-C: [CH3] (methyl radical) + [C]#CC1CCC(C#N)CC1, 521.7
- C-C: [C]#CC + N#CC1CC[CH]CC1, 516.9
- C-C: CC#CC1CC[CH]CC1 + [C]#N, 504.5
- C-H: CC#CC1C[CH]C(C#N)CC1 + [H] (hydrogen atom), 419.4
- C-H: CC#CC1[CH]CC(C#N)CC1 + [H] (hydrogen atom), 419.2
- C-H: [CH2]C#CC1CCC(C#N)CC1 + [H] (hydrogen atom), 380.8
- C-H: CC#CC1CC[C](C#N)CC1 + [H] (hydrogen atom), 379.7
- C-H: CC#C[C]1CCC(C#N)CC1 + [H] (hydrogen atom), 365.1